Bond strengths (calculated, isolated molecules, 298.15 K, some bonds left out, from a machine-learned potential, ±1.9 kJ/mol)

CCOC1(Cl)CS1

bond	radicals formed	bond dissociation enthalpy (kJ/mol)
C-Cl	CCO[C]1CS1 + chlorine atom, [Cl]	344
C-O	CC[O] + Cl[C]1CS1	375
C-C	methyl radical, [CH3] + [CH2]OC1(Cl)CS1	381
C-H	C[CH]OC1(Cl)CS1 + hydrogen atom, [H]	410
C-H	CCOC1(Cl)[CH]S1 + hydrogen atom, [H]	417
C-H	[CH2]COC1(Cl)CS1 + hydrogen atom, [H]	431

CCOC1(N)CCCN1

bond	radicals formed	bond dissociation enthalpy (kJ/mol)
C-O	ethyl radical, [CH2]C + NC1([O])CCCN1	344
C-C	methyl radical, [CH3] + [CH2]OC1(N)CCCN1	362
C-O	CC[O] + N[C]1CCCN1	366
C-N	CCO[C]1CCCN1 + amino radical, [NH2]	369
C-H	CCOC1(N)CC[CH]N1 + hydrogen atom, [H]	384
C-H	C[CH]OC1(N)CCCN1 + hydrogen atom, [H]	395
N-H	CCOC1(N)CCC[N]1 + hydrogen atom, [H]	400
C-H	CCOC1(N)C[CH]CN1 + hydrogen atom, [H]	409
C-H	CCOC1(N)[CH]CCN1 + hydrogen atom, [H]	414
C-H	[CH2]COC1(N)CCCN1 + hydrogen atom, [H]	428
N-H	CCOC1([NH])CCCN1 + hydrogen atom, [H]	432

CCOC1(S)CCC1

bond	radicals formed	bond dissociation enthalpy (kJ/mol)
C-S	CCO[C]1CCC1 + sulfanyl radical, [SH]	310
C-O	ethyl radical, [CH2]C + [O]C1(S)CCC1	346
C-O	CC[O] + S[C]1CCC1	358
S-H	CCOC1([S])CCC1 + hydrogen atom, [H]	365
C-C	methyl radical, [CH3] + [CH2]OC1(S)CCC1	369
C-H	C[CH]OC1(S)CCC1 + hydrogen atom, [H]	402
C-H	CCOC1(S)[CH]CC1 + hydrogen atom, [H]	421
C-H	CCOC1(S)C[CH]C1 + hydrogen atom, [H]	423
C-H	[CH2]COC1(S)CCC1 + hydrogen atom, [H]	429

CCOC1CC1C=O

bond	radicals formed	bond dissociation enthalpy (kJ/mol)
C-C	methyl radical, [CH3] + [CH2]OC1CC1C=O	374
C-H	CCOC1CC1[C]=O + hydrogen atom, [H]	375
C-C	CCOC1[CH]C1 + formyl radical, [CH]=O	401
C-O	CC[O] + O=CC1[CH]C1	401
C-H	C[CH]OC1CC1C=O + hydrogen atom, [H]	402
C-H	[CH2]COC1CC1C=O + hydrogen atom, [H]	429
C-H	CCO[C]1CC1C=O + hydrogen atom, [H]	432
C-H	CCOC1C[C]1C=O + hydrogen atom, [H]	442
C-H	CCOC1[CH]C1C=O + hydrogen atom, [H]	462

CCOC1CC1N

bond	radicals formed	bond dissociation enthalpy (kJ/mol)
C-C	methyl radical, [CH3] + [CH2]OC1CC1N	367
C-O	CC[O] + NC1[CH]C1	397
N-H	CCOC1CC1[NH] + hydrogen atom, [H]	397
C-H	C[CH]OC1CC1N + hydrogen atom, [H]	399
C-N	CCOC1[CH]C1 + amino radical, [NH2]	400
C-H	CCOC1C[C]1N + hydrogen atom, [H]	417
C-H	[CH2]COC1CC1N + hydrogen atom, [H]	429
C-H	CCO[C]1CC1N + hydrogen atom, [H]	433
C-H	CCOC1[CH]C1N + hydrogen atom, [H]	459

CCOC1CC1OCC

bond	radicals formed	bond dissociation enthalpy (kJ/mol)
C-C	methyl radical, [CH3] + [CH2]OC1CC1OCC	368
C-O	CC[O] + CCOC1[CH]C1	395
C-H	C[CH]OC1CC1OCC + hydrogen atom, [H]	400
C-H	[CH2]COC1CC1OCC + hydrogen atom, [H]	430
C-H	CCO[C]1CC1OCC + hydrogen atom, [H]	432
C-H	CCOC1[CH]C1OCC + hydrogen atom, [H]	461

CCOC1CCC(O)N1

bond	radicals formed	bond dissociation enthalpy (kJ/mol)
C-O	ethyl radical, [CH2]C + [O]C1CCC(O)N1	358
C-O	CC[O] + OC1CC[CH]N1	359
C-C	methyl radical, [CH3] + [CH2]OC1CCC(O)N1	365
C-H	C[CH]OC1CCC(O)N1 + hydrogen atom, [H]	397
C-O	CCOC1CC[CH]N1 + hydroxyl radical, [OH]	400
C-H	CCOC1CC[C](O)N1 + hydrogen atom, [H]	403
C-H	CCO[C]1CCC(O)N1 + hydrogen atom, [H]	406
C-H	CCOC1C[CH]C(O)N1 + hydrogen atom, [H]	412
C-H	CCOC1[CH]CC(O)N1 + hydrogen atom, [H]	413
N-H	CCOC1CCC(O)[N]1 + hydrogen atom, [H]	428
C-H	[CH2]COC1CCC(O)N1 + hydrogen atom, [H]	430
O-H	CCOC1CCC([O])N1 + hydrogen atom, [H]	447